Conformers, calculated (gas phase, atoms numbered as in the SMILES, hydrogens last, ±0.1 kcal/mol)

**CC(C)n1c(NC[C@@H]2CCN2)nc2cccc(C=O)c21**

conformer,shape,relative energy (kcal/mol)
1,C1-C2-N4-C5 50°; N4-C5-N6-C7 168°; C5-N6-C7-C8 179°; N6-C7-C8-C9 157°; C16-C17-C18-O19 164°,0.00
2,C1-C2-N4-C5 -79°; N4-C5-N6-C7 169°; C5-N6-C7-C8 95°; N6-C7-C8-C9 44°; C16-C17-C18-O19 164°; hydrogen bond N11-H···N12 2.23 Å,0.20
3,C1-C2-N4-C5 47°; N4-C5-N6-C7 160°; C5-N6-C7-C8 -97°; N6-C7-C8-C9 57°; C16-C17-C18-O19 -21°; hydrogen bond N6-H···N11 2.30 Å,0.49
4,C1-C2-N4-C5 79°; N4-C5-N6-C7 -169°; C5-N6-C7-C8 82°; N6-C7-C8-C9 -80°; C16-C17-C18-O19 -164°,1.24
5,C1-C2-N4-C5 83°; N4-C5-N6-C7 -174°; C5-N6-C7-C8 -83°; N6-C7-C8-C9 -70°; C16-C17-C18-O19 19°,3.90

**CC(C)n1c(S)c(Br)c2ncccc21**

conformer,shape,relative energy (kcal/mol)
1,C1-C2-N4-C5 -116°; N4-C5-S6-H22 -178°,0.00
2,C1-C2-N4-C5 64°; N4-C5-S6-H22 180°,0.65
3,C1-C2-N4-C5 62°; N4-C5-S6-H22 173°,0.69
4,C1-C2-N4-C5 116°; N4-C5-S6-H22 -87°,1.34

**CC(C)n1cc(C(=O)N[C@@H]2CC[C@@H]3CCC[C@@H]3C2)nn1**

conformer,shape,relative energy (kcal/mol)
1,C1-C2-N4-C5 121°; C5-C6-C7-O8 2°; C6-C7-N9-C10 -177°; C7-N9-C10-C11 -155°; N9 on C10 equatorial; C14 on C13 axial; C16 on C17 equatorial,0.00
2,C1-C2-N4-C5 121°; C5-C6-C7-O8 2°; C6-C7-N9-C10 -178°; C7-N9-C10-C11 63°; N9 on C10 equatorial; C14 on C13 axial; C16 on C17 equatorial,1.25
3,C1-C2-N4-C5 -57°; C5-C6-C7-O8 1°; C6-C7-N9-C10 179°; C7-N9-C10-C11 -73°,3.57
4,C1-C2-N4-C5 118°; C5-C6-C7-O8 -1°; C6-C7-N9-C10 -177°; C7-N9-C10-C11 -158°,3.57
5,C1-C2-N4-C5 -125°; C5-C6-C7-O8 0°; C6-C7-N9-C10 -179°; C7-N9-C10-C11 -157°,3.65

**CC(C)n1cc(C(=O)N[C@@H]2CC[C@@H]3CCC[C@H]3C2)nn1**

conformer,shape,relative energy (kcal/mol)
1,C1-C2-N4-C5 64°; C5-C6-C7-O8 -1°; C6-C7-N9-C10 179°; C7-N9-C10-C11 -77°; N9 on C10 axial; C14 on C13 equatorial; C16 on C17 equatorial,0.00
2,C1-C2-N4-C5 117°; C5-C6-C7-O8 1°; C6-C7-N9-C10 -179°; C7-N9-C10-C11 -156°; N9 on C10 axial; C14 on C13 equatorial; C16 on C17 equatorial,0.04
3,C1-C2-N4-C5 122°; C5-C6-C7-O8 -1°; C6-C7-N9-C10 178°; C7-N9-C10-C11 -78°; N9 on C10 axial; C14 on C13 equatorial; C16 on C17 equatorial,0.08
4,C1-C2-N4-C5 123°; C5-C6-C7-O8 -1°; C6-C7-N9-C10 -180°; C7-N9-C10-C11 -79°; N9 on C10 axial; C14 on C13 equatorial; C16 on C17 equatorial,0.09
5,C1-C2-N4-C5 65°; C5-C6-C7-O8 0°; C6-C7-N9-C10 -176°; C7-N9-C10-C11 -155°,5.78

**CC(C)n1cc(C(=O)N[C@@H]2CC[C@H]3CCC[C@@H]3C2)nn1**

conformer,shape,relative energy (kcal/mol)
1,C1-C2-N4-C5 -65°; C5-C6-C7-O8 -1°; C6-C7-N9-C10 176°; C7-N9-C10-C11 -84°; N9 on C10 equatorial; C14 on C13 equatorial; C16 on C17 equatorial,0.00
2,C1-C2-N4-C5 100°; C5-C6-C7-O8 0°; C6-C7-N9-C10 179°; C7-N9-C10-C11 -80°; N9 on C10 equatorial; C14 on C13 equatorial; C16 on C17 equatorial,0.20
3,C1-C2-N4-C5 -31°; C5-C6-C7-O8 2°; C6-C7-N9-C10 -177°; C7-N9-C10-C11 -142°; N9 on C10 equatorial; C14 on C13 equatorial; C16 on C17 equatorial,0.28
4,C1-C2-N4-C5 -116°; C5-C6-C7-O8 1°; C6-C7-N9-C10 -177°; C7-N9-C10-C11 63°; N9 on C10 equatorial; C14 on C13 equatorial; C16 on C17 equatorial,1.53

**CC(C)n1cc(/C=C/[C@@H]2CCCc3cnnnc32)cn1**

conformer,shape,relative energy (kcal/mol)
1,C1-C2-N4-C5 116°; C5-C6-C7-C8 177°; C7-C8-C9-C10 -6°,0.00
2,C1-C2-N4-C5 116°; C5-C6-C7-C8 -180°; C7-C8-C9-C10 -107°,0.12
3,C1-C2-N4-C5 117°; C5-C6-C7-C8 3°; C7-C8-C9-C10 -109°,0.27
4,C1-C2-N4-C5 58°; C5-C6-C7-C8 -4°; C7-C8-C9-C10 -6°,0.38